# Computed reaction energies (gas phase, 298.15 K, ±0.7 kcal/mol)

reaction,type,reaction enthalpy (kcal/mol),ΔG (kcal/mol)
N#Cc1coc(S)n1 + O (water) = NC(=O)c1coc(S)n1,addition of water to the C≡N bond,-23.7,-12.6
N#Cc1coc(S)n1 + ClCl (chlorine) = N#Cc1nc(S)oc1Cl + Cl (hydrogen chloride),chlorination of the aromatic ring,-24.2,-23.8
N#Cc1coc(S)n1 + O[N+](=O)[O-] (nitric acid) = N#Cc1nc(S)oc1[N+](=O)[O-] + O (water),nitration of the aromatic ring with nitric acid,-17.7,-16.4
N#Cc1coc(S)n1 + C (methane) = C#N (hydrogen cyanide) + Cc1coc(S)n1,exchange of groups with methane,3.5,2.9
C=Cc1ncc(C=O)cn1 + OO (hydrogen peroxide) = C=Cc1ncc(C(=O)O)cn1 + O (water),oxidation of the C(=O)-H group with hydrogen peroxide,-87.8,-86.4
C=Cc1ncc(C=O)cn1 + Cl (hydrogen chloride) = O=Cc1cnc(CCCl)nc1,addition of hydrogen chloride to the C=C bond,-12.7,-2.1
C=Cc1ncc(C=O)cn1 + Cl (hydrogen chloride) = CC(Cl)c1ncc(C=O)cn1,addition of hydrogen chloride to the C=C bond,-12.5,-2.0
C=Cc1ncc(C=O)cn1 + C#N (hydrogen cyanide) = C=Cc1ncc(C(O)C#N)cn1,addition of hydrogen cyanide to the carbonyl group,-8.0,2.9
CP(C)C1C=C1C#N + O (water) = CP(C)C1CC1(O)C#N,addition of water to the C=C bond,-33.9,-22.0
CP(C)C1C=C1C#N + BrBr (bromine) = CP(C)C1C(Br)C1(Br)C#N,addition of bromine to the C=C bond,-45.3,-33.4
CP(C)C1C=C1C#N + ClCl (chlorine) = CP(C)C1(Cl)C=C1C#N + Cl (hydrogen chloride),chlorination of a saturated carbon,-32.5,-31.7
CP(C)C1C=C1C#N + Br (hydrogen bromide) = CP(C)C1CC1(Br)C#N,addition of hydrogen bromide to the C=C bond,-38.0,-26.6
CS(=O)(=O)CN=CCc1ccccc1 + C (methane) = C=NCS(C)(=O)=O + CCc1ccccc1 (ethylbenzene),exchange of groups with methane,9.8,6.7
CS(=O)(=O)CN=CCc1ccccc1 + ClCl (chlorine) = O=S(=O)(CCl)CN=CCc1ccccc1 + Cl (hydrogen chloride),chlorination of a saturated carbon,-23.0,-22.0
CS(=O)(=O)CN=CCc1ccccc1 + ClCl (chlorine) = CS(=O)(=O)C(Cl)N=CCc1ccccc1 + Cl (hydrogen chloride),chlorination of a saturated carbon,-26.1,-25.4
CS(=O)(=O)CN=CCc1ccccc1 + [H][H] (hydrogen) = CS(=O)(=O)CNCCc1ccccc1,hydrogenation of the C=N bond,-21.3,-11.9
CN(C)c1nc(Br)cc(S(C)(=O)=O)n1 + ClCl (chlorine) = CN(CCl)c1nc(Br)cc(S(C)(=O)=O)n1 + Cl (hydrogen chloride),chlorination of a saturated carbon,-31.3,-29.7
CN(C)c1nc(Br)cc(S(C)(=O)=O)n1 + Cl (hydrogen chloride) = CN(C)c1nc(Cl)cc(S(C)(=O)=O)n1 + Br (hydrogen bromide),exchange of bromine for chlorine,0.6,0.5
CN(C)c1nc(Br)cc(S(C)(=O)=O)n1 + ClCl (chlorine) = CN(C)c1nc(Br)cc(S(=O)(=O)CCl)n1 + Cl (hydrogen chloride),chlorination of a saturated carbon,-23.0,-22.2
CN(C)c1nc(Br)cc(S(C)(=O)=O)n1 + ClCl (chlorine) = CN(C)c1nc(Br)c(Cl)c(S(C)(=O)=O)n1 + Cl (hydrogen chloride),chlorination of the aromatic ring,-21.6,-20.7
N#CCC(N)CC(F)(F)F + ClCl (chlorine) = N#CC(Cl)C(N)CC(F)(F)F + Cl (hydrogen chloride),chlorination of a saturated carbon,-24.0,-23.1
N#CCC(N)CC(F)(F)F + O (water) = NC(=O)CC(N)CC(F)(F)F,addition of water to the C≡N bond,-19.1,-7.1
N#CCC(N)CC(F)(F)F + C (methane) = CCC#N + NCCC(F)(F)F,exchange of groups with methane,4.9,2.4
N#CCC(N)CC(F)(F)F + C (methane) = CCC(F)(F)F + N#CCCN,exchange of groups with methane,3.5,0.9